Conformers, calculated (isolated molecules, atoms numbered as in the SMILES, hydrogens last, from a machine-learned potential, ±0.4 kJ/mol)

C[C@H]1CC[C@H](C#N)N[C@H]1C(N)=O

conformer: shape | ΔE (kJ/mol)
- 1: N8-C9-C10-N11 13°; C9-C10-N11-H24 15°; C1 on C2 axial; C6 on C5 axial; C10 on C9 equatorial | 0.0
- 2: N8-C9-C10-N11 167°; C9-C10-N11-H24 170°; C1 on C2 axial; C6 on C5 axial; C10 on C9 equatorial | 3.7
- 3: N8-C9-C10-N11 -55°; C9-C10-N11-H24 -170°; C1 on C2 axial; C6 on C5 axial; C10 on C9 equatorial | 17.1
- 4: N8-C9-C10-N11 32°; C9-C10-N11-H24 -175° | 20.9
- 5: N8-C9-C10-N11 -26°; C9-C10-N11-H24 180° | 23.4

C[C@H]1CC[C@H](C#N)N[C@@H]1C(N)=O

- 1: N8-C9-C10-N11 47°; C9-C10-N11-H24 -173°; C1 on C2 equatorial; C6 on C5 equatorial; C10 on C9 equatorial | 0.0
- 2: N8-C9-C10-N11 -142°; C9-C10-N11-H24 173°; C1 on C2 axial; C6 on C5 axial; C10 on C9 axial | 10.7
- 3: N8-C9-C10-N11 24°; C9-C10-N11-H24 179° | 15.7

C[C@H]1CC[C@@H](C#N)N[C@H]1C(N)=O

- 1: N8-C9-C10-N11 14°; C9-C10-N11-H24 172°; C1 on C2 axial; C6 on C5 equatorial; C10 on C9 equatorial | 0.0
- 2: N8-C9-C10-N11 163°; C9-C10-N11-H24 -15°; C1 on C2 axial; C6 on C5 equatorial; C10 on C9 equatorial | 9.3
- 3: N8-C9-C10-N11 -153°; C9-C10-N11-H24 19°; C1 on C2 axial; C6 on C5 equatorial; C10 on C9 equatorial | 11.9
- 4: N8-C9-C10-N11 30°; C9-C10-N11-H24 -174° | 20.8
- 5: N8-C9-C10-N11 -47°; C9-C10-N11-H24 -170°; C1 on C2 axial; C6 on C5 equatorial; C10 on C9 equatorial | 23.5

C[C@H]1CC[C@@H](C#N)N[C@@H]1C(N)=O

- 1: N8-C9-C10-N11 -33°; C9-C10-N11-H24 -179°; C1 on C2 equatorial; C6 on C5 axial; C10 on C9 equatorial | 0.0
- 2: N8-C9-C10-N11 61°; C9-C10-N11-H24 -18°; C1 on C2 equatorial; C6 on C5 axial; C10 on C9 equatorial | 10.0
- 3: N8-C9-C10-N11 29°; C9-C10-N11-H24 176° | 24.4
- 4: N8-C9-C10-N11 27°; C9-C10-N11-H24 5° | 25.2
- 5: N8-C9-C10-N11 -31°; C9-C10-N11-H24 175° | 26.9

COC(=O)[C@H](CO)C[N+](=O)[O-]

- 1: C1-O2-C3-O4 3°; O2-C3-C5-C6 168°; C3-C5-C6-O7 64°; C5-C6-O7-H18 -66°; C3-C5-C8-N9 62°; hydrogen bond O7-H···O4 2.10 Å | 0.0
- 2: C1-O2-C3-O4 0°; O2-C3-C5-C6 -177°; C3-C5-C6-O7 -63°; C5-C6-O7-H18 70°; C3-C5-C8-N9 -167°; hydrogen bond O7-H···O4 2.18 Å | 0.2
- 3: C1-O2-C3-O4 5°; O2-C3-C5-C6 -146°; C3-C5-C6-O7 -66°; C5-C6-O7-H18 58°; C3-C5-C8-N9 -61°; hydrogen bond O7-H···O4 2.07 Å | 0.8
- 4: C1-O2-C3-O4 -2°; O2-C3-C5-C6 -57°; C3-C5-C6-O7 -65°; C5-C6-O7-H18 -82°; C3-C5-C8-N9 175°; hydrogen bond O7-H···O10 2.28 Å | 1.3
- 5: C1-O2-C3-O4 -3°; O2-C3-C5-C6 -13°; C3-C5-C6-O7 178°; C5-C6-O7-H18 175°; C3-C5-C8-N9 67° | 5.8

C=CCCC(=S)OC[SiH3]

- 1: C1-C2-C3-C4 -117°; C2-C3-C4-C5 60°; C3-C4-C5-S6 75°; C4-C5-O7-C8 176°; C5-O7-C8-Si9 -87° | 0.0
- 2: C1-C2-C3-C4 116°; C2-C3-C4-C5 -60°; C3-C4-C5-S6 -76°; C4-C5-O7-C8 -175°; C5-O7-C8-Si9 176° | 0.7
- 3: C1-C2-C3-C4 -119°; C2-C3-C4-C5 58°; C3-C4-C5-S6 -123°; C4-C5-O7-C8 -177°; C5-O7-C8-Si9 177° | 1.6
- 4: C1-C2-C3-C4 117°; C2-C3-C4-C5 178°; C3-C4-C5-S6 -98°; C4-C5-O7-C8 -178°; C5-O7-C8-Si9 179° | 2.8
- 5: C1-C2-C3-C4 -116°; C2-C3-C4-C5 -179°; C3-C4-C5-S6 -99°; C4-C5-O7-C8 -177°; C5-O7-C8-Si9 180° | 2.9